Vibrations, computed (isolated molecules, harmonic):

N=C(COc1ccccc1)OCCCl, C10H12ClNO2:

Vibrational wavenumbers, cm⁻¹: 16, 40, 44, 58, 101, 164, 193, 232, 272, 287, 332, 377, 420, 467, 510, 520, 573, 584, 623, 680, 703, 708, 766, 797, 838, 854, 886, 906, 917, 973, 981, 999, 1015, 1034, 1044, 1057, 1088, 1108, 1121, 1133, 1171, 1199, 1235, 1254, 1287, 1295, 1327, 1343, 1357, 1361, 1413, 1448, 1484, 1488, 1490, 1498, 1533, 1639, 1651, 1728, 3061, 3070, 3103, 3120, 3142, 3180, 3186, 3192, 3203, 3208, 3214, 3511
Zero-point energy: 131.3 kcal/mol
Entropy at 298.15 K (vibrations below 60 cm^-1 counted as 60): 482.2 J/(mol K)
Rotational constants (GHz): 0.991, 0.367, 0.293

CS(=O)(=O)NC(=S)NCC(=O)O, C4H8N2O4S2:

Vibrational wavenumbers, cm⁻¹: 37, 60, 69, 80, 100, 174, 243, 255, 287, 299, 317, 343, 364, 457, 498, 520, 535, 597, 602, 632, 649, 663, 692, 777, 823, 872, 884, 992, 998, 1005, 1154, 1176, 1186, 1213, 1302, 1318, 1333, 1375, 1426, 1435, 1444, 1466, 1475, 1507, 1597, 1824, 3052, 3084, 3139, 3159, 3173, 3528, 3576, 3773
Zero-point energy: 90.8 kcal/mol
Entropy at 298.15 K (vibrations below 60 cm^-1 counted as 60): 471.9 J/(mol K)
Rotational constants (GHz): 1.216, 0.471, 0.403

CS(=O)(=O)/C=N\Cc1ccc(Cl)cc1, C9H10ClNO2S:

Vibrational wavenumbers, cm⁻¹: 22, 54, 63, 102, 127, 171, 193, 218, 261, 269, 329, 360, 368, 380, 406, 416, 462, 508, 550, 576, 641, 670, 725, 732, 780, 818, 846, 848, 892, 959, 972, 973, 979, 988, 1018, 1038, 1120, 1125, 1174, 1199, 1227, 1253, 1310, 1328, 1334, 1349, 1368, 1382, 1439, 1454, 1458, 1511, 1532, 1620, 1646, 1688, 3054, 3072, 3118, 3134, 3160, 3173, 3187, 3197, 3212, 3215
Zero-point energy: 112.6 kcal/mol
Entropy at 298.15 K (vibrations below 60 cm^-1 counted as 60): 487.3 J/(mol K)
Rotational constants (GHz): 1.118, 0.298, 0.271

C=Cc1cc(CC#N)no1, C7H6N2O:

Vibrational wavenumbers, cm⁻¹: 34, 68, 106, 183, 206, 316, 332, 351, 457, 502, 571, 630, 674, 752, 770, 817, 939, 947, 955, 966, 1006, 1007, 1029, 1050, 1152, 1230, 1317, 1326, 1335, 1431, 1465, 1473, 1523, 1611, 1700, 2304, 3068, 3126, 3165, 3194, 3263, 3278
Zero-point energy: 73.8 kcal/mol
Entropy at 298.15 K (vibrations below 60 cm^-1 counted as 60): 396.3 J/(mol K)
Rotational constants (GHz): 3.899, 0.708, 0.619

FC(F)c1nn[nH]c1OC(F)(F)F, C4H2F5N3O:

Vibrational wavenumbers, cm⁻¹: 18, 29, 57, 113, 134, 143, 303, 338, 358, 410, 479, 481, 553, 595, 597, 631, 678, 721, 756, 805, 835, 927, 1004, 1078, 1102, 1123, 1211, 1245, 1259, 1274, 1287, 1334, 1376, 1382, 1431, 1539, 1676, 3130, 3650
Zero-point energy: 51.6 kcal/mol
Entropy at 298.15 K (vibrations below 60 cm^-1 counted as 60): 439.8 J/(mol K)
Rotational constants (GHz): 1.128, 0.665, 0.490

NC(=O)[C@@H]1O[C@@H]2CCCN[C@@]2(Oc2cccc(C(=O)O)c2)CS1, C15H18N2O5S:

Vibrational wavenumbers, cm⁻¹: 21, 26, 39, 47, 72, 77, 124, 135, 146, 159, 176, 193, 222, 262, 278, 284, 291, 311, 346, 364, 370, 382, 404, 434, 466, 482, 500, 520, 530, 540, 557, 596, 603, 614, 636, 645, 661, 685, 699, 726, 747, 774, 781, 794, 819, 835, 848, 885, 912, 915, 924, 946, 953, 960, 994, 1006, 1007, 1021, 1068, 1087, 1095, 1107, 1111, 1118, 1137, 1150, 1174, 1177, 1194, 1196, 1202, 1231, 1244, 1265, 1285, 1303, 1304, 1318, 1331, 1342, 1351, 1381, 1384, 1391, 1396, 1414, 1426, 1461, 1466, 1489, 1498, 1505, 1513, 1524, 1609, 1636, 1644, 1776, 1801, 2992, 2999, 3024, 3044, 3052, 3057, 3095, 3098, 3108, 3111, 3196, 3217, 3221, 3240, 3538, 3605, 3748, 3776
Zero-point energy: 205.8 kcal/mol
Entropy at 298.15 K (vibrations below 60 cm^-1 counted as 60): 616.2 J/(mol K)
Rotational constants (GHz): 0.430, 0.153, 0.125